Acidities of CCc1cc(C(C)=O)on1, computed (isolated molecules, 298.15 K, ±0.5 kcal/mol)

ion formed: atom, deprotonation enthalpy (kcal/mol)
- [CH2-]C(=O)c1cc(CC)no1: C, 355.3